## Electron affinities of radicals (computed, gas phase, 298.15 K, from a machine-learned potential, ±1.9 kJ/mol)

radical: anion, electron affinity (kJ/mol)
N#CC([NH])(CF)CF: N#CC([NH-])(CF)CF, 221.8